## Calculated effects of one substituent (isolated molecules, 298.15 K, ±0.5 kcal/mol)

### Bond dissociation enthalpy

| substituent | molecule | product | bond dissociation enthalpy (kcal/mol) |
| --- | --- | --- | --- |
| aminomethyl | CP(C)(=O)c1cccc(CN)c1 | [CH2]P(C)(=O)c1cccc(CN)c1 + [H] | 103.0 |
| dihydroxyboryl | CP(C)(=O)c1cccc(B(O)O)c1 | [CH2]P(C)(=O)c1cccc(B(O)O)c1 + [H] | 102.9 |
| 2-hydroxyethyl | CP(C)(=O)c1cccc(CCO)c1 | [CH2]P(C)(=O)c1cccc(CCO)c1 + [H] | 102.9 |
| methylsulfonyl | CP(C)(=O)c1cccc(S(C)(=O)=O)c1 | [CH2]P(C)(=O)c1cccc(S(C)(=O)=O)c1 + [H] | 103.1 |
| methoxy | COc1cccc(P(C)(C)=O)c1 | [CH2]P(C)(=O)c1cccc(OC)c1 + [H] | 102.9 |

### Proton affinity

| substituent | molecule | product | proton affinity (kcal/mol) |
| --- | --- | --- | --- |
| hydroxymethyl | N#CC1CN(CO)CCO1 | N#CC1CN(CO)CC[OH+]1 | 184.7 |
| isopropyl | CC(C)N1CCOC(C#N)C1 | CC(C)N1CC[OH+]C(C#N)C1 | 184.6 |
| acetyl | CC(=O)N1CCOC(C#N)C1 | CC(=O)N1CC[OH+]C(C#N)C1 | 178.0 |
| mercapto | N#CC1CN(S)CCO1 | N#CC1CN(S)CC[OH+]1 | 178.1 |
| bromo | N#CC1CN(Br)CCO1 | N#CC1CN(Br)CC[OH+]1 | 177.2 |